## Vibrations (computed, gas phase, harmonic)

### O=C[C@@]12CCC[C@@](F)(/C=N\O)[C@]1(NO)NCNC2, C10H17FN4O3

Harmonic vibrations (cm^-1): 64, 77, 101, 127, 175, 184, 194, 203, 212, 244, 266, 278, 310, 332, 344, 351, 364, 393, 408, 427, 454, 471, 485, 489, 509, 554, 602, 640, 646, 716, 746, 777, 809, 841, 858, 878, 890, 903, 916, 925, 944, 973, 981, 996, 1008, 1027, 1056, 1072, 1075, 1093, 1102, 1135, 1160, 1170, 1191, 1200, 1234, 1248, 1255, 1272, 1300, 1333, 1356, 1365, 1376, 1380, 1393, 1395, 1402, 1408, 1433, 1458, 1474, 1486, 1490, 1493, 1505, 1512, 1519, 1531, 1700, 1761, 3000, 3028, 3044, 3057, 3057, 3063, 3074, 3094, 3107, 3108, 3113, 3166, 3433, 3496, 3514, 3536, 3828
Zero-point energy: 766.5 kJ/mol
Entropy at 298.15 K (vibrations below 60 cm^-1 counted as 60): 516.7 J/(mol K)
Rotational constants (GHz): 0.639, 0.412, 0.377

### O=C[C@@]12CCC[C@](F)(/C=N/O)[C@@]1(NO)NCNC2, C10H17FN4O3

Harmonic vibrations (cm^-1): 48, 88, 109, 120, 146, 153, 182, 193, 205, 226, 237, 245, 278, 292, 302, 328, 350, 360, 385, 390, 404, 410, 443, 470, 491, 525, 554, 572, 610, 648, 690, 744, 806, 812, 843, 866, 887, 902, 913, 931, 947, 961, 972, 983, 993, 1025, 1036, 1049, 1066, 1080, 1125, 1141, 1153, 1155, 1167, 1208, 1220, 1244, 1263, 1276, 1291, 1308, 1317, 1352, 1361, 1371, 1379, 1390, 1394, 1405, 1438, 1440, 1482, 1484, 1491, 1496, 1502, 1511, 1536, 1543, 1701, 1755, 2919, 3027, 3044, 3049, 3062, 3065, 3076, 3096, 3099, 3120, 3131, 3170, 3520, 3535, 3558, 3820, 3843
Zero-point energy: 761.5 kJ/mol
Entropy at 298.15 K (vibrations below 60 cm^-1 counted as 60): 532.5 J/(mol K)
Rotational constants (GHz): 0.684, 0.374, 0.333

### O=C[C@@]12CCC[C@@H]1CCCCS2, C10H16OS

Harmonic vibrations (cm^-1): 44, 83, 143, 172, 214, 229, 262, 285, 300, 345, 365, 386, 441, 474, 492, 551, 640, 654, 680, 808, 825, 846, 869, 880, 916, 935, 960, 978, 990, 1013, 1032, 1050, 1073, 1104, 1118, 1127, 1165, 1174, 1215, 1226, 1237, 1272, 1280, 1295, 1319, 1335, 1340, 1351, 1354, 1382, 1391, 1400, 1407, 1409, 1463, 1481, 1490, 1492, 1497, 1498, 1513, 1758, 2936, 3020, 3022, 3026, 3029, 3038, 3040, 3043, 3048, 3065, 3069, 3077, 3093, 3099, 3103, 3110
Zero-point energy: 645.1 kJ/mol
Entropy at 298.15 K (vibrations below 60 cm^-1 counted as 60): 434.5 J/(mol K)
Rotational constants (GHz): 1.173, 0.750, 0.664

### O=C[C@@]12CCC[C@H]1CCCCS2, C10H16OS

Harmonic vibrations (cm^-1): 51, 84, 108, 139, 172, 181, 234, 264, 293, 320, 350, 398, 414, 470, 486, 579, 636, 672, 717, 789, 797, 829, 871, 914, 918, 929, 954, 988, 992, 1026, 1032, 1045, 1082, 1091, 1110, 1129, 1141, 1205, 1220, 1229, 1248, 1264, 1280, 1288, 1318, 1328, 1334, 1342, 1353, 1372, 1377, 1403, 1407, 1421, 1485, 1491, 1492, 1495, 1498, 1509, 1519, 1764, 2919, 3010, 3026, 3033, 3038, 3046, 3051, 3060, 3069, 3076, 3085, 3090, 3096, 3104, 3105, 3123
Zero-point energy: 644.7 kJ/mol
Entropy at 298.15 K (vibrations below 60 cm^-1 counted as 60): 443.7 J/(mol K)
Rotational constants (GHz): 1.204, 0.776, 0.670

### O=C[C@@]12CCNC[C@@H]1C[C@@H](C(=O)O)CC2, C11H17NO3

Harmonic vibrations (cm^-1): 33, 65, 86, 136, 147, 187, 199, 240, 249, 318, 320, 348, 360, 382, 404, 451, 480, 504, 537, 591, 608, 636, 676, 741, 756, 805, 818, 844, 886, 900, 928, 956, 966, 997, 1009, 1021, 1034, 1059, 1064, 1081, 1131, 1144, 1162, 1175, 1178, 1196, 1214, 1225, 1257, 1280, 1296, 1312, 1322, 1326, 1338, 1359, 1370, 1374, 1379, 1382, 1404, 1424, 1432, 1438, 1479, 1482, 1486, 1492, 1508, 1511, 1518, 1776, 1813, 2892, 2953, 2955, 3018, 3026, 3039, 3045, 3047, 3055, 3075, 3080, 3084, 3087, 3093, 3107, 3538, 3769
Zero-point energy: 729.0 kJ/mol
Entropy at 298.15 K (vibrations below 60 cm^-1 counted as 60): 478.4 J/(mol K)
Rotational constants (GHz): 0.991, 0.424, 0.360

### O=C[C@@]12CCNC[C@H]1C[C@@H](C(=O)O)CC2, C11H17NO3

Harmonic vibrations (cm^-1): 34, 64, 81, 137, 142, 187, 200, 222, 270, 292, 323, 366, 375, 387, 424, 434, 471, 494, 519, 586, 598, 608, 658, 736, 757, 810, 834, 868, 885, 899, 930, 942, 957, 986, 1010, 1024, 1038, 1064, 1096, 1114, 1134, 1146, 1163, 1176, 1182, 1183, 1199, 1219, 1235, 1260, 1295, 1307, 1320, 1334, 1354, 1359, 1360, 1368, 1379, 1388, 1395, 1429, 1430, 1435, 1478, 1486, 1493, 1496, 1508, 1511, 1520, 1776, 1814, 2876, 2945, 2992, 3006, 3021, 3028, 3030, 3047, 3052, 3067, 3075, 3080, 3087, 3096, 3104, 3535, 3771
Zero-point energy: 728.3 kJ/mol
Entropy at 298.15 K (vibrations below 60 cm^-1 counted as 60): 479.4 J/(mol K)
Rotational constants (GHz): 1.192, 0.389, 0.357